## Conformers (computed, isolated molecules, atoms numbered as in the SMILES, hydrogens last, ±0.1 kcal/mol)

### C#C[C@H](C=C)N/C=C\[S@](C)=O

| conformer | shape | ΔE (kcal/mol) |
| --- | --- | --- |
| 1 | C2-C3-C4-C5 -1°; C2-C3-N6-C7 -72°; C3-N6-C7-C8 159°; C7-C8-S9-C10 90°; hydrogen bond N6-H···O11 1.92 Å | 0.00 |
| 2 | C2-C3-C4-C5 119°; C2-C3-N6-C7 49°; C3-N6-C7-C8 158°; C7-C8-S9-C10 89°; hydrogen bond N6-H···O11 1.91 Å | 0.57 |
| 3 | C2-C3-C4-C5 -132°; C2-C3-N6-C7 -74°; C3-N6-C7-C8 161°; C7-C8-S9-C10 90°; hydrogen bond N6-H···O11 1.91 Å | 0.63 |
| 4 | C2-C3-C4-C5 117°; C2-C3-N6-C7 -71°; C3-N6-C7-C8 160°; C7-C8-S9-C10 89°; hydrogen bond N6-H···O11 1.91 Å | 1.21 |

### Cc1nnnc2c([C@H](O)c3ccsc3)ccc(P(C)C)c12

| conformer | shape | ΔE (kcal/mol) |
| --- | --- | --- |
| 1 | C6-C7-C8-O9 51°; C7-C8-O9-H26 -61°; C7-C8-C10-C11 165°; C16-C17-P18-C19 -104°; hydrogen bond O9-H···N5 2.04 Å | 0.00 |
| 2 | C6-C7-C8-O9 -164°; C7-C8-O9-H26 -170°; C7-C8-C10-C11 70°; C16-C17-P18-C19 -6° | 0.40 |
| 3 | C6-C7-C8-O9 -159°; C7-C8-O9-H26 -174°; C7-C8-C10-C11 -88°; C16-C17-P18-C19 -4° | 0.75 |
| 4 | C6-C7-C8-O9 53°; C7-C8-O9-H26 -60°; C7-C8-C10-C11 164°; C16-C17-P18-C19 -50°; hydrogen bond O9-H···N5 2.03 Å | 1.27 |
| 5 | C6-C7-C8-O9 -160°; C7-C8-O9-H26 -173°; C7-C8-C10-C11 75°; C16-C17-P18-C19 -55° | 1.71 |